# Conformers, calculated (isolated molecules, atoms numbered as in the SMILES, hydrogens last, from a machine-learned potential, ±0.1 kcal/mol)

## C[Si](C)(C)c1cccc2c(CCc3ccncc3)cccc12

conformer: shape | energy above the lowest (kcal/mol)
- 1: C1-Si2-C5-C6 -1°; C9-C10-C11-C12 -75°; C10-C11-C12-C13 -61°; C11-C12-C13-C14 91° | 0.00
- 2: C1-Si2-C5-C6 1°; C9-C10-C11-C12 77°; C10-C11-C12-C13 62°; C11-C12-C13-C14 -90° | 0.01
- 3: C1-Si2-C5-C6 -119°; C9-C10-C11-C12 -77°; C10-C11-C12-C13 -59°; C11-C12-C13-C14 -83° | 0.03
- 4: C1-Si2-C5-C6 -117°; C9-C10-C11-C12 -92°; C10-C11-C12-C13 64°; C11-C12-C13-C14 -89° | 0.33

## C[Si](C)(C)c1cccc2c(S(N)(=O)=O)cccc12

- 1: C1-Si2-C5-C6 118°; C9-C10-S11-N12 -65°; C10-S11-N12-H31 136° | 0.00
- 2: C1-Si2-C5-C6 -119°; C9-C10-S11-N12 179°; C10-S11-N12-H31 117° | 0.94

## C[Si](C)(C)c1cccc2c(S)c(NC(F)F)cc(Cl)c12

- 1: C1-Si2-C5-C6 7°; C9-C10-S11-H33 -70°; C10-C12-N13-C14 -159°; C12-N13-C14-F15 -71° | 0.00
- 2: C1-Si2-C5-C6 116°; C9-C10-S11-H33 119°; C10-C12-N13-C14 -170°; C12-N13-C14-F15 -177° | 0.29
- 3: C1-Si2-C5-C6 7°; C9-C10-S11-H33 -73°; C10-C12-N13-C14 -146°; C12-N13-C14-F15 67° | 0.52
- 4: C1-Si2-C5-C6 -122°; C9-C10-S11-H33 -99°; C10-C12-N13-C14 -128°; C12-N13-C14-F15 -170° | 1.03
- 5: C1-Si2-C5-C6 -122°; C9-C10-S11-H33 165°; C10-C12-N13-C14 -83°; C12-N13-C14-F15 -74° | 1.08

## C[Si](C)(C)c1ccccc1C(=O)CSc1csnn1

- 1: C1-Si2-C5-C6 -104°; C9-C10-C11-O12 150°; C10-C11-C13-S14 -78°; C11-C13-S14-C15 81°; C13-S14-C15-C16 -121° | 0.00
- 2: C1-Si2-C5-C6 126°; C9-C10-C11-O12 163°; C10-C11-C13-S14 -167°; C11-C13-S14-C15 61°; C13-S14-C15-C16 -158° | 0.80
- 3: C1-Si2-C5-C6 -105°; C9-C10-C11-O12 167°; C10-C11-C13-S14 -65°; C11-C13-S14-C15 -69°; C13-S14-C15-C16 -1° | 1.11
- 4: C1-Si2-C5-C6 -149°; C9-C10-C11-O12 -110°; C10-C11-C13-S14 -21°; C11-C13-S14-C15 68°; C13-S14-C15-C16 -136° | 3.06

## C[Si](C)(C)c1ccccc1C[C@H]1CN[C@@]2(S(C)(=O)=O)NCN[C@H]12

- 1: C1-Si2-C5-C6 1°; C9-C10-C11-C12 52°; C10-C11-C12-C13 56°; N14-C15-S16-C17 85°; hydrogen bond N22-H···O19 2.15 Å | 0.00
- 2: C1-Si2-C5-C6 0°; C9-C10-C11-C12 -61°; C10-C11-C12-C13 -171°; N14-C15-S16-C17 -170° | 0.32
- 3: C1-Si2-C5-C6 -119°; C9-C10-C11-C12 -58°; C10-C11-C12-C13 -169°; N14-C15-S16-C17 165° | 1.17
- 4: C1-Si2-C5-C6 -39°; C9-C10-C11-C12 -105°; C10-C11-C12-C13 66°; N14-C15-S16-C17 -156°; hydrogen bond N20-H···O18 2.28 Å | 1.36

## C[Si](C)(C)c1ccccc1C[C@H]1CN[C@@]2(S(C)(=O)=O)NCN[C@@H]12

- 1: C1-Si2-C5-C6 -121°; C9-C10-C11-C12 61°; C10-C11-C12-C13 52°; N14-C15-S16-C17 68° | 0.00
- 2: C1-Si2-C5-C6 -156°; C9-C10-C11-C12 -105°; C10-C11-C12-C13 64°; N14-C15-S16-C17 70° | 1.52
- 3: C1-Si2-C5-C6 47°; C9-C10-C11-C12 76°; C10-C11-C12-C13 59°; N14-C15-S16-C17 69° | 1.78
- 4: C1-Si2-C5-C6 -119°; C9-C10-C11-C12 55°; C10-C11-C12-C13 57°; N14-C15-S16-C17 160° | 2.52
- 5: C1-Si2-C5-C6 -9°; C9-C10-C11-C12 -28°; C10-C11-C12-C13 179°; N14-C15-S16-C17 161° | 3.10